# Calculated conformers (isolated molecules, atoms numbered as in the SMILES, hydrogens last, machine-learned potential, ±0.1 kcal/mol)

## CCN(C(=O)O)C(F)F

{"conformer": "1", "shape": "C1-C2-N3-C4 79°; C2-N3-C4-O5 -179°; N3-C4-O6-H15 179°; C2-N3-C7-F8 54°", "relative_energy_kcal_per_mol": 0.00}
{"conformer": "2", "shape": "C1-C2-N3-C4 79°; C2-N3-C4-O5 0°; N3-C4-O6-H15 180°; C2-N3-C7-F8 53°", "relative_energy_kcal_per_mol": 0.18}
{"conformer": "3", "shape": "C1-C2-N3-C4 84°; C2-N3-C4-O5 5°; N3-C4-O6-H15 180°; C2-N3-C7-F8 108°", "relative_energy_kcal_per_mol": 4.24}
{"conformer": "4", "shape": "C1-C2-N3-C4 81°; C2-N3-C4-O5 -171°; N3-C4-O6-H15 179°; C2-N3-C7-F8 105°", "relative_energy_kcal_per_mol": 5.80}

## CCN(C(=O)O)[C@@H]1CO1

{"conformer": "1", "shape": "C1-C2-N3-C4 86°; C2-N3-C4-O5 -3°; N3-C4-O6-H15 180°; C2-N3-C7-C8 21°", "relative_energy_kcal_per_mol": 0.00}
{"conformer": "2", "shape": "C1-C2-N3-C4 85°; C2-N3-C4-O5 178°; N3-C4-O6-H15 180°; C2-N3-C7-C8 23°", "relative_energy_kcal_per_mol": 0.06}
{"conformer": "3", "shape": "C1-C2-N3-C4 -84°; C2-N3-C4-O5 -9°; N3-C4-O6-H15 179°; C2-N3-C7-C8 129°", "relative_energy_kcal_per_mol": 0.83}
{"conformer": "4", "shape": "C1-C2-N3-C4 84°; C2-N3-C4-O5 -4°; N3-C4-O6-H15 -180°; C2-N3-C7-C8 127°", "relative_energy_kcal_per_mol": 0.96}
{"conformer": "5", "shape": "C1-C2-N3-C4 -87°; C2-N3-C4-O5 175°; N3-C4-O6-H15 -179°; C2-N3-C7-C8 5°", "relative_energy_kcal_per_mol": 1.09}

## CCN(C(=O)O)c1ccc(C(F)(F)F)cc1

{"conformer": "1", "shape": "C1-C2-N3-C4 -87°; C2-N3-C4-O5 -3°; N3-C4-O6-H22 178°; C2-N3-C7-C8 -112°; C9-C10-C11-F12 -47°", "relative_energy_kcal_per_mol": 0.00}
{"conformer": "2", "shape": "C1-C2-N3-C4 77°; C2-N3-C4-O5 -175°; N3-C4-O6-H22 -180°; C2-N3-C7-C8 29°; C9-C10-C11-F12 145°", "relative_energy_kcal_per_mol": 0.15}
{"conformer": "3", "shape": "C1-C2-N3-C4 78°; C2-N3-C4-O5 -175°; N3-C4-O6-H22 180°; C2-N3-C7-C8 -149°; C9-C10-C11-F12 158°", "relative_energy_kcal_per_mol": 0.15}
{"conformer": "4", "shape": "C1-C2-N3-C4 74°; C2-N3-C4-O5 4°; N3-C4-O6-H22 178°; C2-N3-C7-C8 41°; C9-C10-C11-F12 23°", "relative_energy_kcal_per_mol": 0.20}
{"conformer": "5", "shape": "C1-C2-N3-C4 74°; C2-N3-C4-O5 8°; N3-C4-O6-H22 5°; C2-N3-C7-C8 45°; C9-C10-C11-F12 148°", "relative_energy_kcal_per_mol": 4.97}

## CCN(C(=O)O)c1ccc(C)cc1

{"conformer": "1", "shape": "C1-C2-N3-C4 88°; C2-N3-C4-O5 3°; N3-C4-O6-H19 -178°; C2-N3-C7-C8 108°", "relative_energy_kcal_per_mol": 0.00}
{"conformer": "2", "shape": "C1-C2-N3-C4 -75°; C2-N3-C4-O5 -2°; N3-C4-O6-H19 -178°; C2-N3-C7-C8 128°", "relative_energy_kcal_per_mol": 0.54}
{"conformer": "3", "shape": "C1-C2-N3-C4 84°; C2-N3-C4-O5 -175°; N3-C4-O6-H19 178°; C2-N3-C7-C8 115°", "relative_energy_kcal_per_mol": 0.77}
{"conformer": "4", "shape": "C1-C2-N3-C4 77°; C2-N3-C4-O5 -175°; N3-C4-O6-H19 180°; C2-N3-C7-C8 32°", "relative_energy_kcal_per_mol": 0.86}